Tautomeric equilibria (computed, gas phase, 298.15 K, machine-learned potential, ±2 kJ/mol)

{"tautomer_a": "O=C(O)C(CCl)Cc1cccs1", "tautomer_b": "OC(O)=C(CCl)Cc1cccs1", "delta_h_a_to_b_kj_per_mol": 95, "delta_g_a_to_b_kj_per_mol": 94}
{"tautomer_a": "O=C(O)C(CF)C(=O)O", "tautomer_b": "O=C(O)C(CF)=C(O)O", "delta_h_a_to_b_kj_per_mol": 21, "delta_g_a_to_b_kj_per_mol": 22}
{"tautomer_a": "O=C(O)C(CO)C(=O)O", "tautomer_b": "O=C(O)C(CO)=C(O)O", "delta_h_a_to_b_kj_per_mol": 26, "delta_g_a_to_b_kj_per_mol": 26}
{"tautomer_a": "O=C(O)C(CO)CC1CC1", "tautomer_b": "OCC(CC1CC1)=C(O)O", "delta_h_a_to_b_kj_per_mol": 96, "delta_g_a_to_b_kj_per_mol": 95}
{"tautomer_a": "O=C(O)C(COc1ccccc1)C(F)F", "tautomer_b": "OC(O)=C(COc1ccccc1)C(F)F", "delta_h_a_to_b_kj_per_mol": 77, "delta_g_a_to_b_kj_per_mol": 79}
{"tautomer_a": "O=C(O)C(C[N+](=O)[O-])c1ccco1", "tautomer_b": "O=[N+]([O-])CC(=C(O)O)c1ccco1", "delta_h_a_to_b_kj_per_mol": 58, "delta_g_a_to_b_kj_per_mol": 63}
{"tautomer_a": "O=C(O)C(C[N+](=O)[O-])c1ccco1", "tautomer_b": "O=C(O)C(C=[N+]([O-])O)c1ccco1", "delta_h_a_to_b_kj_per_mol": 57, "delta_g_a_to_b_kj_per_mol": 60}
{"tautomer_a": "O=C(O)C(C[N+](=O)[O-])c1ccco1", "tautomer_b": "[O-][N+](O)=CC(=C(O)O)c1ccco1", "delta_h_a_to_b_kj_per_mol": 79, "delta_g_a_to_b_kj_per_mol": 84}
{"tautomer_a": "O=C(O)C(C[SiH3])c1ccncc1", "tautomer_b": "OC(O)=C(C[SiH3])c1ccncc1", "delta_h_a_to_b_kj_per_mol": 85, "delta_g_a_to_b_kj_per_mol": 85}
{"tautomer_a": "O=C(O)C(C[SiH3])c1ccncc1", "tautomer_b": "O=C(O)C(C[SiH3])=C1C=CNC=C1", "delta_h_a_to_b_kj_per_mol": 47, "delta_g_a_to_b_kj_per_mol": 48}
{"tautomer_a": "O=C(O)C(Cc1ccc(Cl)cc1)C1CO1", "tautomer_b": "OC(O)=C(Cc1ccc(Cl)cc1)C1CO1", "delta_h_a_to_b_kj_per_mol": 78, "delta_g_a_to_b_kj_per_mol": 80}